Geometry, calculated (isolated molecules, Å, at the energy minimum)

25
C8H14OS2
H -3.901 -0.819 -1.060
C 1.544 0.499 1.535
H 1.388 0.422 -0.599
H 3.115 1.536 2.479
C 0.832 0.105 0.286
H -2.782 2.030 -0.828
H -1.446 0.575 -3.337
H -4.865 0.752 -0.915
S 0.704 -1.723 0.163
H 1.118 0.124 2.458
C 2.460 -2.083 0.196
C -3.905 0.259 -0.968
H 2.932 -1.620 -0.670
H 3.070 1.642 0.635
H 2.892 -1.712 1.122
C 2.636 1.263 1.551
C -1.417 0.316 -0.977
H -1.129 0.279 1.138
C -0.595 0.661 0.265
C -2.767 0.950 -0.916
H -0.535 1.747 0.367
O 0.132 -2.188 1.453
H 2.551 -3.164 0.136
H -1.524 -0.765 -1.063
S -0.505 0.912 -2.450
SMILES: C=C[C@@H](S)C[C@@H](C=C)[S@@](C)=O